Tautomeric equilibria (calculated, gas phase, 298.15 K, ±0.5 kcal/mol)

tautomer A: tautomer B, ΔH (A to B) (kcal/mol), ΔG (A to B) (kcal/mol), B at equilibrium (%)
C=C(O)c1cncc(SC)c1: CSc1cncc(C(C)=O)c1, -12.3, -12.7, >99
CSc1cncc(N=C(C)O)c1: CSc1cncc(NC(C)=O)c1, -10.5, -11.1, >99
C=C(O)Nc1cncc(SC)c1: CSc1cncc(NC(C)=O)c1, -24.8, -25.3, >99
CSC1=CN=CC(=O)C1: CSc1cncc(O)c1, -20.1, -19.1, >99
C=C(O)Oc1cncc(SC)c1: CSc1cncc(OC(C)=O)c1, -24.2, -24.6, >99
C=C1C=NCC(=S)C1: Cc1cncc(S)c1, -31.1, -32.1, >99
CC1=CC(=S)CN=C1: Cc1cncc(S)c1, -23.0, -23.4, >99
C=C1C=NC=C(S)C1: Cc1cncc(S)c1, -29.4, -30.0, >99
N#CC1=CN=CC(=O)C1: N#Cc1cncc(O)c1, -21.0, -20.1, >99
N=C(O)c1cncc(-c2ccccc2)c1: NC(=O)c1cncc(-c2ccccc2)c1, -11.7, -12.0, >99
N=C(O)c1cncc(C(=O)O)c1: NC(=O)c1cncc(C(=O)O)c1, -11.4, -11.8, >99